Computed acidities (isolated molecules, 298.15 K, ±2 kJ/mol):

**O=CC1CCN(Cc2ccccc2)C1**

| ion formed | atom | deprotonation enthalpy (kJ/mol) |
| --- | --- | --- |
| O=C[C-]1CCN(Cc2ccccc2)C1 | C | 1513 |

**C=CCNC(C)=O**

| ion formed | atom | deprotonation enthalpy (kJ/mol) |
| --- | --- | --- |
| C=CC[N-]C(C)=O | N | 1499 |
| C=CCNC([CH2-])=O | C | 1570 |